Conformers of OC[C@]1(/N=C/c2nnc(Cl)s2)CCNCS1, calculated (gas phase, atoms numbered as in the SMILES, hydrogens last, ±0.1 kcal/mol)

conformer: shape | ΔE (kcal/mol)
1: H17-O1-C2-C3 -54°; O1-C2-C3-N4 62°; C2-C3-N4-C5 136°; N4-C5-C6-N7 180°; C2 on C3 axial; N4 on C3 equatorial | 0.00
2: H17-O1-C2-C3 -54°; O1-C2-C3-N4 -65°; C2-C3-N4-C5 104°; N4-C5-C6-N7 -178°; C2 on C3 axial; N4 on C3 equatorial | 0.76
3: H17-O1-C2-C3 -71°; O1-C2-C3-N4 -63°; C2-C3-N4-C5 97°; N4-C5-C6-N7 -177°; C2 on C3 equatorial; N4 on C3 axial | 1.99
4: H17-O1-C2-C3 58°; O1-C2-C3-N4 172°; C2-C3-N4-C5 114°; N4-C5-C6-N7 -178° | 2.11
5: H17-O1-C2-C3 167°; O1-C2-C3-N4 178°; C2-C3-N4-C5 134°; N4-C5-C6-N7 -180°; C2 on C3 axial; N4 on C3 equatorial | 3.38